Conformers, calculated (gas phase, atoms numbered as in the SMILES, hydrogens last, ±0.004 eV):

CC(C)/C=C\C=C\C(F)F:

conformer  shape                                                  energy above the lowest (eV)
1          C1-C2-C4-C5 119°; C4-C5-C6-C7 -180°; C6-C7-C8-F9 122°  0.000
2          C1-C2-C4-C5 108°; C4-C5-C6-C7 -40°; C6-C7-C8-F9 -120°  0.120
3          C1-C2-C4-C5 -63°; C4-C5-C6-C7 180°; C6-C7-C8-F9 121°   0.136
4          C1-C2-C4-C5 108°; C4-C5-C6-C7 -42°; C6-C7-C8-F9 -9°    0.153
5          C1-C2-C4-C5 -25°; C4-C5-C6-C7 -55°; C6-C7-C8-F9 123°   0.301

CC(C)/C=C\C=C/[C@@H]1CO1:

conformer  shape                                                  energy above the lowest (eV)
1          C1-C2-C4-C5 130°; C4-C5-C6-C7 175°; C6-C7-C8-C9 -147°  0.000
2          C1-C2-C4-C5 129°; C4-C5-C6-C7 178°; C6-C7-C8-C9 87°    0.069
3          C1-C2-C4-C5 110°; C4-C5-C6-C7 55°; C6-C7-C8-C9 -141°   0.070
4          C1-C2-C4-C5 125°; C4-C5-C6-C7 -57°; C6-C7-C8-C9 -165°  0.073

CC(C)/C=C\C=C\[C@@H]1CO1:

conformer  shape                                                    energy above the lowest (eV)
1          C1-C2-C4-C5 -126°; C4-C5-C6-C7 -179°; C6-C7-C8-C9 -152°  0.000
2          C1-C2-C4-C5 -123°; C4-C5-C6-C7 -179°; C6-C7-C8-C9 69°    0.022
3          C1-C2-C4-C5 -131°; C4-C5-C6-C7 -41°; C6-C7-C8-C9 -154°   0.122
4          C1-C2-C4-C5 63°; C4-C5-C6-C7 -179°; C6-C7-C8-C9 -153°    0.130
5          C1-C2-C4-C5 62°; C4-C5-C6-C7 -180°; C6-C7-C8-C9 68°      0.147